Heats of reaction (calculated, isolated molecules, 298.15 K, ±2 kJ/mol)

reaction,reaction enthalpy (kJ/mol),ΔG (kJ/mol)
O=CC(O)C(O)C=O + ClCl -> O=CC(O)C(O)(Cl)C=O + Cl,-131.5,-128.3
O=CC(O)C(O)CC(=O)O -> O=CC(O)C(=O)CC(=O)O + [H][H],79.8,42.8
O=CC(O)C(O)CCO + C -> CCC(O)C(O)C=O + CO,29.6,18.6
O=CC(O)C(O)CCl -> C=C(O)C(O)C=O + Cl,46.1,1.8
O=CC(O)C(O)F + CO -> COC(O)C(O)C(O)F,-62.4,-7.3
O=CC(O)C(O)O + ClCl -> O=CC(O)(Cl)C(O)O + Cl,-132.6,-129.5
O=CC(O)C(O)OC(F)(F)F -> O=CC(O)=COC(F)(F)F + O,42.9,-5.5
O=CC(O)C(O)S + CN -> CN=CC(O)C(O)S + O,-29.7,-24.0